Calculated heats of reaction (isolated molecules, 298.15 K, from a machine-learned potential, ±2 kJ/mol):

{"reaction": "O=CCC(O)C1CCC1 + methane, C -> propanal, CCC=O + hydroxymethylcyclobutane, OCC1CCC1", "type": "exchange of groups with methane", "reaction_enthalpy_kj_per_mol": 35.5, "delta_g_kj_per_mol": 23.1}
{"reaction": "O=CCC(O)C1CCC1 + hydrogen, [H][H] -> CCCCC(O)CC=O", "type": "opening of the four-membered ring with hydrogen", "reaction_enthalpy_kj_per_mol": -139.1, "delta_g_kj_per_mol": -111.0}
{"reaction": "O=CCC(O)C1CO1 + methane, C -> CC(O)C1CO1 + acetaldehyde, CC=O", "type": "exchange of groups with methane", "reaction_enthalpy_kj_per_mol": 8.4, "delta_g_kj_per_mol": -0.3}
{"reaction": "O=CCC(O)C1CO1 + hydrogen peroxide, OO -> O=C(O)CC(O)C1CO1 + water, O", "type": "oxidation of the C(=O)-H group with hydrogen peroxide", "reaction_enthalpy_kj_per_mol": -372.0, "delta_g_kj_per_mol": -366.5}